Reaction thermochemistry (calculated, isolated molecules, 298.15 K, machine-learned potential, ±3 kJ/mol)

| reaction | type | reaction enthalpy (kJ/mol) |
| --- | --- | --- |
| NCc1cnccc1N + O[N+](=O)[O-] (nitric acid) ⇌ NCc1cnc([N+](=O)[O-])cc1N + O (water) | nitration of the aromatic ring with nitric acid | -126.5 |
| NCc1cnccc1N + ClCl (chlorine) ⇌ NCc1c(N)ccnc1Cl + Cl (hydrogen chloride) | chlorination of the aromatic ring | -128.2 |
| NCc1cnccc1N + ClCl (chlorine) ⇌ Nc1ccncc1C(N)Cl + Cl (hydrogen chloride) | chlorination of a saturated carbon | -134.9 |
| NCc1cnccc1N + ClCl (chlorine) ⇌ NCc1cncc(Cl)c1N + Cl (hydrogen chloride) | chlorination of the aromatic ring | -126.2 |
| NCc1cnccc1N + C (methane) ⇌ CN (methylamine) + Cc1cnccc1N | exchange of groups with methane | 29.1 |
| NCc1cnccc1N + O[N+](=O)[O-] (nitric acid) ⇌ NCc1c(N)ccnc1[N+](=O)[O-] + O (water) | nitration of the aromatic ring with nitric acid | -119.7 |
| NCc1cnccc1O + C (methane) ⇌ CN (methylamine) + Cc1cnccc1O | exchange of groups with methane | 39.1 |
| NCc1cnccc1O + ClCl (chlorine) ⇌ NCc1cnc(Cl)cc1O + Cl (hydrogen chloride) | chlorination of the aromatic ring | -129.7 |
| NCc1cnccc1O + O[N+](=O)[O-] (nitric acid) ⇌ NCc1cnc([N+](=O)[O-])cc1O + O (water) | nitration of the aromatic ring with nitric acid | -122.3 |
| NCc1cnccc1O + ClCl (chlorine) ⇌ NC(Cl)c1cnccc1O + Cl (hydrogen chloride) | chlorination of a saturated carbon | -129.2 |
| NCc1cnccc1O + O[N+](=O)[O-] (nitric acid) ⇌ NCc1cncc([N+](=O)[O-])c1O + O (water) | nitration of the aromatic ring with nitric acid | -112.3 |
| NCc1cnccc1O + ClCl (chlorine) ⇌ NCc1cncc(Cl)c1O + Cl (hydrogen chloride) | chlorination of the aromatic ring | -114.0 |
| Nc1ccncc1C=O + C (methane) ⇌ C=O (formaldehyde) + Cc1cnccc1N | exchange of groups with methane | 69.7 |
| Nc1ccncc1C=O + [H][H] (hydrogen) ⇌ Nc1ccncc1CO | hydrogenation of the C=O bond | -49.2 |
| Nc1ccncc1C=O + O[N+](=O)[O-] (nitric acid) ⇌ Nc1c(C=O)cncc1[N+](=O)[O-] + O (water) | nitration of the aromatic ring with nitric acid | -123.2 |
| Nc1ccncc1C=O + O (water) ⇌ Nc1ccncc1C(O)O | hydration of the carbonyl group | -0.5 |
| Nc1ccncc1C=O + C#N (hydrogen cyanide) ⇌ N#CC(O)c1cnccc1N | addition of hydrogen cyanide to the carbonyl group | -22.3 |
| Nc1ccncc1C=O + OO (hydrogen peroxide) ⇌ Nc1ccncc1C(=O)O + O (water) | oxidation of the C(=O)-H group with hydrogen peroxide | -359.6 |
| Nc1ccncc1C=O + CO (methanol) ⇌ COC(O)c1cnccc1N | addition of methanol to the carbonyl group | -21.5 |
| Nc1ccncc1C=O + CN (methylamine) ⇌ CN=Cc1cnccc1N + O (water) | imine formation with methylamine | -22.6 |
| Nc1ccncc1F + ClCl (chlorine) ⇌ Nc1c(F)cncc1Cl + Cl (hydrogen chloride) | chlorination of the aromatic ring | -122.7 |
| Nc1ccncc1F + ClCl (chlorine) ⇌ Nc1cc(Cl)ncc1F + Cl (hydrogen chloride) | chlorination of the aromatic ring | -126.9 |
| Nc1ccncc1F + O[N+](=O)[O-] (nitric acid) ⇌ Nc1c(F)cncc1[N+](=O)[O-] + O (water) | nitration of the aromatic ring with nitric acid | -125.9 |
| Nc1ccncc1F + O[N+](=O)[O-] (nitric acid) ⇌ Nc1ccnc([N+](=O)[O-])c1F + O (water) | nitration of the aromatic ring with nitric acid | -99.2 |
| Nc1ccncc1N + O[N+](=O)[O-] (nitric acid) ⇌ Nc1ccnc([N+](=O)[O-])c1N + O (water) | nitration of the aromatic ring with nitric acid | -128.4 |
| Nc1ccncc1N + ClCl (chlorine) ⇌ Nc1cncc(Cl)c1N + Cl (hydrogen chloride) | chlorination of the aromatic ring | -125.7 |
| Nc1ccncc1N + ClCl (chlorine) ⇌ Nc1ccnc(Cl)c1N + Cl (hydrogen chloride) | chlorination of the aromatic ring | -136.3 |
| Nc1ccncc1N + O[N+](=O)[O-] (nitric acid) ⇌ Nc1cncc([N+](=O)[O-])c1N + O (water) | nitration of the aromatic ring with nitric acid | -129.2 |
| Nc1cnccc1F + ClCl (chlorine) ⇌ Nc1c(F)ccnc1Cl + Cl (hydrogen chloride) | chlorination of the aromatic ring | -133.4 |
| Nc1cnccc1F + O[N+](=O)[O-] (nitric acid) ⇌ Nc1c(F)ccnc1[N+](=O)[O-] + O (water) | nitration of the aromatic ring with nitric acid | -125.6 |
| Nc1cnccc1F + O[N+](=O)[O-] (nitric acid) ⇌ Nc1cnc([N+](=O)[O-])cc1F + O (water) | nitration of the aromatic ring with nitric acid | -121.9 |
| Nc1cnccc1F + ClCl (chlorine) ⇌ Nc1cnc(Cl)cc1F + Cl (hydrogen chloride) | chlorination of the aromatic ring | -124.6 |
| O=Cc1ccncc1F + O (water) ⇌ OC(O)c1ccncc1F | hydration of the carbonyl group | -23.1 |
| O=Cc1ccncc1F + OO (hydrogen peroxide) ⇌ O=C(O)c1ccncc1F + O (water) | oxidation of the C(=O)-H group with hydrogen peroxide | -357.6 |
| O=Cc1ccncc1F + NO (hydroxylamine) ⇌ ON=Cc1ccncc1F + O (water) | oxime formation | -61.9 |
| O=Cc1ccncc1F + C#N (hydrogen cyanide) ⇌ N#CC(O)c1ccncc1F | addition of hydrogen cyanide to the carbonyl group | -42.0 |
| O=Cc1ccncc1F + ClCl (chlorine) ⇌ O=Cc1c(F)cncc1Cl + Cl (hydrogen chloride) | chlorination of the aromatic ring | -98.3 |
| O=Cc1ccncc1F + [H][H] (hydrogen) ⇌ OCc1ccncc1F | hydrogenation of the C=O bond | -73.9 |
| O=Cc1ccncc1F + O[N+](=O)[O-] (nitric acid) ⇌ O=Cc1c(F)cncc1[N+](=O)[O-] + O (water) | nitration of the aromatic ring with nitric acid | -80.0 |
| O=Cc1ccncc1F + ClCl (chlorine) ⇌ O=Cc1ccnc(Cl)c1F + Cl (hydrogen chloride) | chlorination of the aromatic ring | -117.8 |
| O=Cc1ccncc1O + O (water) ⇌ Oc1cnccc1C(O)O | hydration of the carbonyl group | -6.5 |
| O=Cc1ccncc1O + C#N (hydrogen cyanide) ⇌ N#CC(O)c1ccncc1O | addition of hydrogen cyanide to the carbonyl group | -21.4 |
| O=Cc1ccncc1O + C (methane) ⇌ C=O (formaldehyde) + Cc1ccncc1O | exchange of groups with methane | 61.8 |
| O=Cc1ccncc1O + ClCl (chlorine) ⇌ O=Cc1ccnc(Cl)c1O + Cl (hydrogen chloride) | chlorination of the aromatic ring | -120.9 |
| O=Cc1ccncc1O + ClCl (chlorine) ⇌ O=Cc1c(O)cncc1Cl + Cl (hydrogen chloride) | chlorination of the aromatic ring | -112.9 |
| O=Cc1ccncc1O + CO (methanol) ⇌ COC(O)c1ccncc1O | addition of methanol to the carbonyl group | -27.0 |
| O=Cc1ccncc1O + NO (hydroxylamine) ⇌ ON=Cc1ccncc1O + O (water) | oxime formation | -54.7 |
| O=Cc1ccncc1O + CN (methylamine) ⇌ CN=Cc1ccncc1O + O (water) | imine formation with methylamine | -34.8 |
| O=Cc1cnccc1S + O[N+](=O)[O-] (nitric acid) ⇌ O=Cc1cncc([N+](=O)[O-])c1S + O (water) | nitration of the aromatic ring with nitric acid | -97.4 |
| O=Cc1cnccc1S + ClCl (chlorine) ⇌ O=Cc1cncc(Cl)c1S + Cl (hydrogen chloride) | chlorination of the aromatic ring | -115.9 |
| O=Cc1cnccc1S + C (methane) ⇌ C=O (formaldehyde) + Cc1cnccc1S | exchange of groups with methane | 52.2 |
| O=Cc1cnccc1S + OO (hydrogen peroxide) ⇌ O=C(O)c1cnccc1S + O (water) | oxidation of the C(=O)-H group with hydrogen peroxide | -358.7 |
| O=Cc1cnccc1S + CO (methanol) ⇌ COC(O)c1cnccc1S | addition of methanol to the carbonyl group | -32.2 |
| O=Cc1cnccc1S + NO (hydroxylamine) ⇌ ON=Cc1cnccc1S + O (water) | oxime formation | -50.1 |
| O=Cc1cnccc1S + O (water) ⇌ OC(O)c1cnccc1S | hydration of the carbonyl group | -11.1 |
| O=Cc1cnccc1S + C#N (hydrogen cyanide) ⇌ N#CC(O)c1cnccc1S | addition of hydrogen cyanide to the carbonyl group | -26.3 |
| OCc1ccncc1F + O[N+](=O)[O-] (nitric acid) ⇌ O=[N+]([O-])c1cc(CO)c(F)cn1 + O (water) | nitration of the aromatic ring with nitric acid | -117.3 |
| OCc1ccncc1F + ClCl (chlorine) ⇌ OCc1cc(Cl)ncc1F + Cl (hydrogen chloride) | chlorination of the aromatic ring | -125.4 |
| OCc1ccncc1F + C (methane) ⇌ CO (methanol) + Cc1ccncc1F | exchange of groups with methane | 14.8 |
| OCc1ccncc1F + O[N+](=O)[O-] (nitric acid) ⇌ O=[N+]([O-])c1nccc(CO)c1F + O (water) | nitration of the aromatic ring with nitric acid | -97.5 |
| OCc1ccncc1F + ClCl (chlorine) ⇌ OC(Cl)c1ccncc1F + Cl (hydrogen chloride) | chlorination of a saturated carbon | -131.4 |
| OCc1ccncc1F ⇌ O=Cc1ccncc1F + [H][H] (hydrogen) | loss of hydrogen from the alcohol | 73.9 |
| OCc1ccncc1F + ClCl (chlorine) ⇌ OCc1ccnc(Cl)c1F + Cl (hydrogen chloride) | chlorination of the aromatic ring | -120.5 |
| OCc1cnccc1F + ClCl (chlorine) ⇌ OCc1c(F)ccnc1Cl + Cl (hydrogen chloride) | chlorination of the aromatic ring | -129.7 |
| OCc1cnccc1F + C (methane) ⇌ CO (methanol) + Cc1cnccc1F | exchange of groups with methane | 12.2 |
| OCc1cnccc1F + O[N+](=O)[O-] (nitric acid) ⇌ O=[N+]([O-])c1cncc(CO)c1F + O (water) | nitration of the aromatic ring with nitric acid | -90.8 |
| OCc1cnccc1F ⇌ O=Cc1cnccc1F + [H][H] (hydrogen) | loss of hydrogen from the alcohol | 67.9 |
| OCc1cnccc1F + O[N+](=O)[O-] (nitric acid) ⇌ O=[N+]([O-])c1cc(F)c(CO)cn1 + O (water) | nitration of the aromatic ring with nitric acid | -117.3 |
| OCc1cnccc1F + ClCl (chlorine) ⇌ OCc1cnc(Cl)cc1F + Cl (hydrogen chloride) | chlorination of the aromatic ring | -126.4 |
| OCc1cnccc1F + ClCl (chlorine) ⇌ OC(Cl)c1cnccc1F + Cl (hydrogen chloride) | chlorination of a saturated carbon | -134.4 |
| OCc1cnccc1S + O[N+](=O)[O-] (nitric acid) ⇌ O=[N+]([O-])c1nccc(S)c1CO + O (water) | nitration of the aromatic ring with nitric acid | -114.5 |
| OCc1cnccc1S + O[N+](=O)[O-] (nitric acid) ⇌ O=[N+]([O-])c1cncc(CO)c1S + O (water) | nitration of the aromatic ring with nitric acid | -100.0 |
| OCc1cnccc1S ⇌ O=Cc1cnccc1S + [H][H] (hydrogen) | loss of hydrogen from the alcohol | 61.9 |
| OCc1cnccc1S + ClCl (chlorine) ⇌ OCc1cnc(Cl)cc1S + Cl (hydrogen chloride) | chlorination of the aromatic ring | -127.6 |
| OCc1cnccc1S + C (methane) ⇌ CO (methanol) + Cc1cnccc1S | exchange of groups with methane | 23.5 |
| OCc1cnccc1S + ClCl (chlorine) ⇌ OC(Cl)c1cnccc1S + Cl (hydrogen chloride) | chlorination of a saturated carbon | -127.0 |
| OCc1cnccc1S + ClCl (chlorine) ⇌ OCc1c(S)ccnc1Cl + Cl (hydrogen chloride) | chlorination of the aromatic ring | -124.1 |